Tautomers, computed (isolated molecules, 298.15 K, ±0.7 kcal/mol)

tautomer A	tautomer B	ΔH (A to B) (kcal/mol)	ΔG (A to B) (kcal/mol)
CC(C)(C)C(C=O)NC(=O)c1ccccc1	CC(C)(C)C(C=O)N=C(O)c1ccccc1	12.5	12.7
CC(C)(C)C(C=O)NC(=O)c1ccccc1	CC(C)(C)C(=CO)NC(=O)c1ccccc1	5.2	5.9
CC(C)(C)C(C=O)NC(=O)c1ccccc1	CC(C)(C)C(=CO)N=C(O)c1ccccc1	16.2	16.4